Tautomers, calculated (gas phase, 298.15 K, ±0.02 eV)

tautomer A,tautomer B,ΔH (A to B) (eV),ΔG (A to B) (eV)
COP(=O)(OC)C(C)CC(N)=O,COP(=O)(OC)C(C)CC(=N)O,0.609,0.611
COP(=O)(OC)C(C)CC(N)=O,COP(=O)(OC)C(C)C=C(N)O,0.776,0.805